Computed reaction enthalpies from bond strengths (isolated molecules, 298.15 K, bond dissociation enthalpies in kJ/mol, ±3 kJ/mol)

CC(C)c1ccc2cccc(C(C)C)c2c1 + ClCl (chlorine) → Cl (hydrogen chloride) + CC(C)c1ccc2ccc(Cl)c(C(C)C)c2c1; broken H-C in CC(C)c1ccc2cccc(C(C)C)c2c1 465.9, Cl-Cl in ClCl (chlorine) 242.0; formed H-Cl in Cl (hydrogen chloride) 431.1, C-Cl in CC(C)c1ccc2ccc(Cl)c(C(C)C)c2c1 387.3; ΔH 707.9 - 818.4 = -110.5 kJ/mol